## Heats of reaction, calculated (isolated molecules, 298.15 K, ±0.6 kcal/mol)

| reaction | type | reaction enthalpy (kcal/mol) | ΔG (kcal/mol) | log10 K |
| --- | --- | --- | --- | --- |
| CSC1COC(Cl)C1 + OO (hydrogen peroxide) → CS(=O)C1COC(Cl)C1 + O (water) | oxidation of the sulfur atom with hydrogen peroxide | -52.9 | -51.1 | 37.5 |
| CSC1COC(Cl)C1 + ClCl (chlorine) → CSC1COC(Cl)(Cl)C1 + Cl (hydrogen chloride) | chlorination of a saturated carbon | -26.9 | -26.4 | 19.3 |
| CSC1COC(F)C1 + ClCl (chlorine) → CSC1(Cl)COC(F)C1 + Cl (hydrogen chloride) | chlorination of a saturated carbon | -28.9 | -27.7 | 20.3 |
| CSC1COC(F)C1 + ClCl (chlorine) → CSC1CC(F)OC1Cl + Cl (hydrogen chloride) | chlorination of a saturated carbon | -31.6 | -30.7 | 22.5 |
| CSC1COC(N)C1 + OO (hydrogen peroxide) → CS(=O)C1COC(N)C1 + O (water) | oxidation of the sulfur atom with hydrogen peroxide | -52.1 | -50.7 | 37.1 |
| CSC1COC(N)C1 + ClCl (chlorine) → CSC1(Cl)COC(N)C1 + Cl (hydrogen chloride) | chlorination of a saturated carbon | -30.5 | -29.7 | 21.8 |
| CSC1COC(OO)C1 → CSC1COC(=O)C1 + O (water) | loss of water from the hydroperoxide | -71.3 | -81.8 | 60.0 |
| CSC1COC(OO)C1 + CSC (dimethyl sulfide) → CSC1COC(O)C1 + CS(C)=O (dimethyl sulfoxide) | oxidation of dimethyl sulfide by the hydroperoxide | -45.0 | -45.1 | 33.0 |